Calculated isomers (gas phase, 298.15 K):

**C15H16N4O2S2 (±4 kJ/mol)**

{"isomer": "CS(=O)(=O)c1cc2ccc(NN)cc2cc1CSc1ccn[nH]1", "enthalpy_above_the_lowest_of_these_kj_per_mol": 58.6}
{"isomer": "O=C(O)c1nnnc2c1CC[C@@H](CS[C@H]1CCc3scnc31)C2", "enthalpy_above_the_lowest_of_these_kj_per_mol": 30.3}
{"isomer": "NCc1cccc(NC(=O)c2nccs2)c1/N=C\\[C@@H]1CCOS1", "enthalpy_above_the_lowest_of_these_kj_per_mol": 0.0}

**C10H12O2 (±2 kJ/mol)**

{"isomer": "C=CC[C@@H](CC=O)c1ccco1", "enthalpy_above_the_lowest_of_these_kj_per_mol": 122.6}
{"isomer": "C[C@@H](C=O)COc1ccccc1", "enthalpy_above_the_lowest_of_these_kj_per_mol": 35.8}
{"isomer": "C[C@@H](CC=O)Oc1ccccc1", "enthalpy_above_the_lowest_of_these_kj_per_mol": 28.2}
{"isomer": "Cc1ccc([C@@H](C=O)CO)cc1", "enthalpy_above_the_lowest_of_these_kj_per_mol": 0.0}
{"isomer": "O=C[C@@H](CO)Cc1ccccc1", "enthalpy_above_the_lowest_of_these_kj_per_mol": 11.6}
{"isomer": "C=C[C@@H](CC=O)Cc1ccco1", "enthalpy_above_the_lowest_of_these_kj_per_mol": 121.9}
{"isomer": "CC#CC[C@@H](CO)c1ccco1", "enthalpy_above_the_lowest_of_these_kj_per_mol": 201.4}
{"isomer": "COc1ccc(CCC=O)cc1", "enthalpy_above_the_lowest_of_these_kj_per_mol": 41.9}
{"isomer": "CC[C@@H](C=O)Oc1ccccc1", "enthalpy_above_the_lowest_of_these_kj_per_mol": 35.7}
{"isomer": "O=CC[C@@H](CO)c1ccccc1", "enthalpy_above_the_lowest_of_these_kj_per_mol": 12.6}
{"isomer": "COc1ccc([C@@H](C)C=O)cc1", "enthalpy_above_the_lowest_of_these_kj_per_mol": 37.3}
{"isomer": "O=C[C@@H](CC1CC1)c1ccco1", "enthalpy_above_the_lowest_of_these_kj_per_mol": 151.2}

**C7H12O4S (±0.9 kJ/mol)**

{"isomer": "C=C[C@@H](OC(=O)CCO)[S@](C)=O", "enthalpy_above_the_lowest_of_these_kj_per_mol": 0.0}
{"isomer": "C=C[C@@H](OC(=O)CCO)[S@@](C)=O", "enthalpy_above_the_lowest_of_these_kj_per_mol": 7.4}

**C11H14O3 (±1 kJ/mol)**

{"isomer": "C=C[C@@H](CC(=O)O)OC/C=C\\C#CC", "enthalpy_above_the_lowest_of_these_kj_per_mol": 0.0}
{"isomer": "C=C[C@@H](CC(=O)O)OC/C=C/C#CC", "enthalpy_above_the_lowest_of_these_kj_per_mol": 2.3}